## Calculated conformers (isolated molecules, atoms numbered as in the SMILES, hydrogens last, ±0.1 kcal/mol)

### C1CC[C@H]2N[C@@H]3CCCC[C@H]3OC[C@H]2C1

conformer: shape, relative energy (kcal/mol)
1: N5 on C4 equatorial; C13 on C14 axial; N5 on C6 equatorial; O12 on C11 equatorial, 0.00
2: differs in other angles, 2.35
3: differs in other angles, 5.53
4: differs in other angles, 6.68

### CC(C)(C)c1cccc(C(=O)Oc2occ3ccccc23)c1

1: C1-C2-C5-C6 2°; C8-C9-C10-O11 -179°; C9-C10-O12-C13 -179°; C10-O12-C13-O14 -82°, 0.00
2: C1-C2-C5-C6 -61°; C8-C9-C10-O11 177°; C9-C10-O12-C13 177°; C10-O12-C13-O14 -128°, 0.27
3: C1-C2-C5-C6 -1°; C8-C9-C10-O11 -178°; C9-C10-O12-C13 180°; C10-O12-C13-O14 115°, 0.30
4: C1-C2-C5-C6 1°; C8-C9-C10-O11 -2°; C9-C10-O12-C13 177°; C10-O12-C13-O14 -130°, 0.34
5: C1-C2-C5-C6 -179°; C8-C9-C10-O11 0°; C9-C10-O12-C13 179°; C10-O12-C13-O14 -118°, 0.34

### CO[C@]1([C@H](Oc2cnn[nH]2)[N+](=O)[O-])C[C@H](F)[C@H](C)c2scc(O)c21

1: C1-O2-C3-C4 180°; O2-C3-C4-O5 -74°; C3-C4-O5-C6 167°; C4-O5-C6-C7 4°; C3-C4-N11-O12 -100°; hydrogen bond O23-H···O2 2.02 Å, 0.00
2: C1-O2-C3-C4 -172°; O2-C3-C4-O5 -74°; C3-C4-O5-C6 112°; C4-O5-C6-C7 128°; C3-C4-N11-O12 -104°; hydrogen bond N10-H···O2 2.09 Å, 1.48
3: C1-O2-C3-C4 -180°; O2-C3-C4-O5 -64°; C3-C4-O5-C6 164°; C4-O5-C6-C7 2°; C3-C4-N11-O12 -83°; hydrogen bond O23-H···O2 2.05 Å, 2.20
4: C1-O2-C3-C4 -165°; O2-C3-C4-O5 -61°; C3-C4-O5-C6 116°; C4-O5-C6-C7 123°; C3-C4-N11-O12 94°; hydrogen bond N10-H···O2 2.16 Å, 2.56
5: C1-O2-C3-C4 -173°; O2-C3-C4-O5 -72°; C3-C4-O5-C6 115°; C4-O5-C6-C7 -34°; C3-C4-N11-O12 -98°, 3.34

### CO[C@]1([C@H](Oc2cnn[nH]2)[N+](=O)[O-])C[C@@H](F)[C@H](C)c2scc(O)c21

1: C1-O2-C3-C4 177°; O2-C3-C4-O5 -75°; C3-C4-O5-C6 168°; C4-O5-C6-C7 0°; C3-C4-N11-O12 82°; hydrogen bond O23-H···O2 2.04 Å, 0.00
2: C1-O2-C3-C4 176°; O2-C3-C4-O5 -72°; C3-C4-O5-C6 166°; C4-O5-C6-C7 -90°; C3-C4-N11-O12 -86°; hydrogen bond O23-H···O2 2.04 Å, 0.17
3: C1-O2-C3-C4 67°; O2-C3-C4-O5 33°; C3-C4-O5-C6 130°; C4-O5-C6-C7 60°; C3-C4-N11-O12 -165°; hydrogen bond O23-H···O2 1.89 Å, 1.80
4: C1-O2-C3-C4 -81°; O2-C3-C4-O5 -66°; C3-C4-O5-C6 129°; C4-O5-C6-C7 -115°; C3-C4-N11-O12 -176°; hydrogen bond N10-H···O12 2.22 Å, 2.36

### CO[C@]1([C@@H](Oc2cnn[nH]2)[N+](=O)[O-])C[C@H](F)[C@H](C)c2scc(O)c21

1: C1-O2-C3-C4 -177°; O2-C3-C4-O5 -175°; C3-C4-O5-C6 -129°; C4-O5-C6-C7 -112°; C3-C4-N11-O12 -78°; hydrogen bond O23-H···O2 2.01 Å, 0.00
2: C1-O2-C3-C4 -177°; O2-C3-C4-O5 -171°; C3-C4-O5-C6 -168°; C4-O5-C6-C7 90°; C3-C4-N11-O12 -86°; hydrogen bond O23-H···O2 2.06 Å, 1.65
3: C1-O2-C3-C4 -163°; O2-C3-C4-O5 -169°; C3-C4-O5-C6 -170°; C4-O5-C6-C7 90°; C3-C4-N11-O12 95°, 3.72
4: C1-O2-C3-C4 97°; O2-C3-C4-O5 -177°; C3-C4-O5-C6 -166°; C4-O5-C6-C7 -1°; C3-C4-N11-O12 -81°; hydrogen bond O23-H···O2 1.99 Å, 4.17
5: C1-O2-C3-C4 68°; O2-C3-C4-O5 65°; C3-C4-O5-C6 -167°; C4-O5-C6-C7 -3°; C3-C4-N11-O12 -82°; hydrogen bond O23-H···O2 2.02 Å, 5.23

### N#C/C=C\C=N/c1ccc(F)cc1

1: C3-C4-C5-N6 -180°; C5-N6-C7-C8 -91°, 0.00
2: C3-C4-C5-N6 -59°; C5-N6-C7-C8 -55°, 4.04